## Electron affinities of radicals, calculated (gas phase, 298.15 K, machine-learned potential, ±0.4 kcal/mol)

radical	anion	electron affinity (kcal/mol)
NC[C](S)C(=O)O	NC[C-](S)C(=O)O	44.8
NCC([S])C(=O)O	NCC([S-])C(=O)O	72.5
NCC(S)C([O])=O	NCC(S)C(=O)[O-]	88.9